Conformers (calculated, isolated molecules, atoms numbered as in the SMILES, hydrogens last, ±0.4 kJ/mol)

**C[C@H]1CN[C@H](NC[C@@H]2CCCC[C@@H]2O)NC1**

conformer	shape	relative energy (kJ/mol)
1	N4-C5-N6-C7 -60°; C5-N6-C7-C8 -139°; N6-C7-C8-C9 169°; C12-C13-O14-H38 154°; C1 on C2 equatorial; N6 on C5 equatorial; C7 on C8 equatorial; O14 on C13 axial; hydrogen bond O14-H···N15 2.09 Å	0.0
2	N4-C5-N6-C7 -71°; C5-N6-C7-C8 168°; N6-C7-C8-C9 -68°; C12-C13-O14-H38 58°; C1 on C2 equatorial; N6 on C5 equatorial; C7 on C8 equatorial; O14 on C13 axial	0.6
3	N4-C5-N6-C7 70°; C5-N6-C7-C8 -180°; N6-C7-C8-C9 56°; C12-C13-O14-H38 -60°; C1 on C2 axial; N6 on C5 axial; C7 on C8 equatorial; O14 on C13 axial; hydrogen bond N6-H···O14 2.20 Å	9.4
4	N4-C5-N6-C7 -77°; C5-N6-C7-C8 81°; N6-C7-C8-C9 -108°; C12-C13-O14-H38 -60°; C1 on C2 equatorial; N6 on C5 equatorial; C7 on C8 equatorial; O14 on C13 axial	16.3
5	N4-C5-N6-C7 168°; C5-N6-C7-C8 166°; N6-C7-C8-C9 66°; C12-C13-O14-H38 -168°; hydrogen bond O14-H···N6 1.96 Å	16.5

**CSc1cc(CCl)cnc1OC(F)(F)F**

conformer	shape	relative energy (kJ/mol)
1	C1-S2-C3-C4 -122°; C4-C5-C6-Cl7 76°; N9-C10-O11-C12 -3°; C10-O11-C12-F13 63°	0.0
2	C1-S2-C3-C4 123°; C4-C5-C6-Cl7 77°; N9-C10-O11-C12 1°; C10-O11-C12-F13 61°	0.5